Calculated positions (Å) and forces (eV/Å, ±0.009), distorted molecules. Atoms in the order of the SMILES, hydrogens last

**CC(=O)[C@H]1O[C@H]1F**

Energy above the relaxed shape: 1.34 eV

atom	x (Å)	y (Å)	z (Å)	Fx (eV/Å)	Fy (eV/Å)	Fz (eV/Å)
C1	0.54	0.08	1.51	2.28	-0.90	-4.05
C2	-0.71	0.39	0.65	0.22	1.82	3.61
O3	-1.75	0.83	1.13	1.05	-0.95	-0.53
C4	-0.57	0.38	-0.77	-0.27	5.37	-0.29
O5	0.90	0.36	-1.31	-1.83	-0.95	0.81
C6	-0.08	-0.62	-1.50	4.27	-5.65	-2.64
F7	0.25	-1.87	-0.83	-0.81	1.98	-0.82
H8	1.54	0.65	1.28	-2.35	-0.50	-0.10
H9	0.36	0.23	2.51	-0.76	-0.17	2.41
H10	0.88	-0.96	1.17	-0.61	1.00	1.14
H11	-0.98	1.28	-1.29	-0.57	-1.06	0.54
H12	-0.22	-0.88	-2.53	-0.61	0.01	-0.08

**CC(=O)O[C@H](C#N)Cc1ccncc1**

Energy above the relaxed shape: 2.94 eV

atom	x (Å)	y (Å)	z (Å)	Fx (eV/Å)	Fy (eV/Å)	Fz (eV/Å)
C1	1.70	-0.32	3.97	-0.03	0.00	-0.01
C2	1.45	0.05	2.54	0.13	0.02	-0.04
O3	2.28	0.30	1.71	-0.08	-0.01	0.07
O4	0.11	0.07	2.29	-0.05	-0.02	-0.05
C5	-0.23	0.44	0.95	0.01	0.06	-0.01
C6	-1.58	1.01	1.01	-0.03	0.01	0.01
N7	-2.66	1.43	1.03	0.02	-0.01	-0.01
C8	-0.18	-0.78	0.02	0.49	0.20	-0.24
C9	-0.42	-0.37	-1.41	-6.43	-2.46	3.27
C10	-1.69	-0.43	-1.98	-1.56	-0.54	0.64
C11	-1.86	-0.01	-3.29	-0.19	0.06	-0.28
N12	-0.87	0.46	-4.06	-1.14	0.31	-1.60
C13	0.34	0.51	-3.50	-2.52	1.74	-6.49
C14	0.31	0.10	-2.31	14.57	0.98	5.70
H15	2.77	-0.40	4.14	0.01	0.00	0.00
H16	1.20	-1.26	4.20	0.00	0.00	0.00
H17	1.28	0.45	4.62	0.00	-0.01	0.00
H18	0.46	1.20	0.59	0.02	-0.01	-0.02
H19	-0.92	-1.50	0.35	-0.04	0.01	-0.11
H20	0.82	-1.21	0.12	0.05	0.02	-0.05
H21	-2.54	-0.79	-1.41	-0.19	0.00	-0.10
H22	-2.84	-0.04	-3.75	0.03	-0.01	0.03
H23	1.14	0.89	-4.13	0.14	-0.15	0.52
H24	1.62	0.18	-1.81	-3.22	-0.19	-1.24

**C/C=C\c1ccccc1**

Energy above the relaxed shape: 5.17 eV

atom	x (Å)	y (Å)	z (Å)	Fx (eV/Å)	Fy (eV/Å)	Fz (eV/Å)
C1	-0.55	0.02	2.66	1.01	-2.42	4.94
C2	-0.73	-1.20	1.94	2.36	-2.14	-1.94
C3	-0.32	-1.48	0.66	-2.95	0.47	0.26
C4	-0.16	-0.51	-0.44	3.53	1.58	2.75
C5	-0.66	-0.51	-1.78	-2.75	-8.94	11.66
C6	-0.24	0.29	-2.57	1.88	7.29	-11.31
C7	0.62	1.30	-2.51	-1.13	-5.71	16.97
C8	1.15	1.49	-1.02	-2.43	-4.32	-2.70
C9	0.88	0.47	0.00	-1.99	1.97	-5.37
H10	-0.63	0.79	2.11	-0.81	5.44	-4.02
H11	-1.30	0.07	3.42	-0.28	0.24	0.56
H12	0.43	0.21	3.19	-0.75	-0.91	-0.45
H13	-0.92	-2.08	2.54	-0.23	-0.24	0.14
H14	-0.55	-2.47	0.39	0.02	-1.25	-0.50
H15	-1.25	-1.39	-1.96	-0.68	0.01	-0.63
H16	-0.62	0.31	-3.56	-0.60	-0.83	-1.02
H17	0.93	1.84	-3.12	4.45	8.27	-9.96
H18	1.92	2.11	-0.81	2.00	2.25	0.34
H19	1.49	0.60	0.88	-0.64	-0.77	0.28

**C[S@](=O)C1=CCC[C@H]1CO**

Energy above the relaxed shape: 0.45 eV

atom	x (Å)	y (Å)	z (Å)	Fx (eV/Å)	Fy (eV/Å)	Fz (eV/Å)
C1	1.08	1.74	-1.74	0.68	0.20	0.21
S2	0.37	0.17	-2.15	-4.90	1.43	-0.96
O3	-1.19	0.60	-2.45	3.51	-1.16	0.34
C4	0.23	-0.57	-0.59	0.56	-0.41	0.40
C5	1.03	-1.60	-0.31	-0.01	-0.18	0.26
C6	0.73	-2.17	1.04	-0.01	-0.05	0.00
C7	-0.18	-1.10	1.67	0.01	0.01	-0.03
C8	-0.79	-0.31	0.50	-0.06	0.13	-0.09
C9	-1.03	1.15	0.88	-0.07	0.05	-0.06
O10	-1.80	1.88	-0.05	0.01	0.04	0.16
H11	0.47	2.29	-1.04	-0.10	-0.18	-0.05
H12	2.06	1.49	-1.33	0.21	0.32	0.08
H13	1.19	2.30	-2.67	-0.02	-0.08	-0.02
H14	1.77	-2.01	-0.99	0.01	0.02	0.01
H15	0.21	-3.13	0.92	0.00	0.00	0.00
H16	1.62	-2.37	1.64	-0.01	0.00	-0.03
H17	0.43	-0.42	2.27	0.00	0.00	0.00
H18	-0.95	-1.52	2.32	0.01	0.01	-0.02
H19	-1.75	-0.74	0.18	0.03	0.01	-0.03
H20	-0.06	1.63	1.05	0.01	0.00	0.01
H21	-1.57	1.17	1.83	0.02	-0.01	-0.01
H22	-1.72	1.47	-0.93	0.13	-0.12	-0.17